Distorted molecules: computed positions (bohr) and forces (hartree/bohr, ±0.00018); atoms in the order of the SMILES, hydrogens last

**COP(=O)(OC)O[C@@H]1CCC[C@H]1C(N)=O**

Energy above the relaxed shape: 0.2030 hartree

atom x y z Fx Fy Fz
C1 1.549 -3.406 5.924 -0.1266 -0.0112 0.0528
O2 -1.015 -2.030 5.034 0.0499 -0.0785 0.0402
P3 -0.677 0.348 3.547 0.0604 0.0279 -0.0624
O4 -2.933 1.602 2.843 -0.0620 0.0259 -0.0069
O5 1.262 1.921 5.086 0.0094 0.0529 -0.0069
C6 1.465 4.730 4.211 0.1203 -0.1077 -0.0364
O7 0.911 -0.188 0.871 0.0246 0.0174 0.0943
C8 -0.228 -1.593 -0.917 0.0336 0.0108 -0.0956
C9 1.937 -2.718 -2.766 -0.0226 0.0428 0.0716
C10 2.781 -0.380 -4.163 0.0957 -0.0472 0.0149
C11 0.457 0.890 -4.887 0.0740 0.0531 -0.1099
C12 -1.213 0.369 -2.975 -0.0831 0.0679 0.1511
C13 -3.807 -0.165 -3.796 -0.0190 0.0540 0.1732
N14 -5.775 0.257 -1.866 -0.0493 -0.0628 -0.1708
O15 -4.042 -0.874 -5.783 -0.0584 -0.0653 -0.1668
H16 2.633 -3.809 4.501 0.0579 -0.0130 -0.0882
H17 2.355 -2.352 7.320 0.0201 0.0369 0.0304
H18 0.898 -5.182 6.815 -0.0032 0.0121 -0.0093
H19 2.761 5.542 5.428 0.0153 0.0155 0.0325
H20 -0.151 5.510 4.023 -0.1152 0.0493 -0.0040
H21 2.498 4.714 2.324 -0.0181 -0.0046 0.0209
H22 -1.497 -2.888 -0.089 -0.0210 -0.0179 -0.0023
H23 1.083 -4.171 -3.615 -0.0405 -0.0459 -0.0603
H24 3.166 -3.793 -1.657 0.0380 -0.0019 0.0219
H25 4.105 -1.087 -5.705 -0.0176 0.0194 0.0114
H26 4.080 0.626 -2.735 -0.0228 -0.0054 -0.0235
H27 -0.222 -0.076 -6.618 0.0050 0.0142 0.0021
H28 1.080 3.066 -5.352 -0.0305 -0.0514 0.0105
H29 -1.352 2.291 -1.792 -0.0033 -0.0417 -0.0160
H30 -7.676 -0.551 -2.422 0.0697 0.0314 0.0331
H31 -5.079 0.716 -0.334 0.0193 0.0230 0.0986

**C=C(C)C[C@@](O)(C#N)c1ccco1**

Energy above the relaxed shape: 0.0742 hartree

atom x y z Fx Fy Fz
C1 -0.382 0.161 -5.373 0.0344 0.0331 0.0037
C2 -1.151 0.936 -3.026 0.0760 -0.0066 -0.0443
C3 -3.421 0.001 -1.939 -0.0842 -0.0050 0.0077
C4 0.722 2.564 -1.488 -0.0150 -0.0551 0.0034
C5 2.575 0.934 0.216 -0.0316 -0.0129 0.0123
O6 3.928 -0.760 -1.327 0.0343 0.0229 0.0404
C7 4.304 2.812 1.502 -0.0670 -0.0930 -0.0551
N8 5.475 4.280 2.465 0.0554 0.0696 0.0453
C9 0.934 -0.686 2.289 0.0734 0.1347 -0.1095
C10 0.949 -3.045 2.726 0.0020 -0.0774 0.0267
C11 -0.927 -3.287 4.714 0.0492 -0.0655 -0.0336
C12 -1.717 -1.065 5.087 -0.1005 0.1338 0.0537
O13 -0.714 0.802 3.442 -0.0123 -0.0451 0.0430
H14 -1.565 -1.023 -6.541 0.0013 -0.0009 -0.0009
H15 1.526 0.955 -6.244 -0.0450 -0.0197 0.0189
H16 -3.144 -1.138 -0.215 -0.0015 0.0022 -0.0094
H17 -4.723 -1.118 -3.408 0.0317 0.0239 0.0339
H18 -4.549 1.733 -1.300 0.0079 -0.0246 -0.0058
H19 1.833 3.614 -2.727 0.0201 0.0184 -0.0204
H20 -0.364 3.748 -0.363 -0.0148 0.0261 0.0260
H21 2.802 -1.348 -2.529 -0.0286 -0.0136 -0.0299
H22 2.263 -4.413 2.022 -0.0011 -0.0023 -0.0031
H23 -1.342 -4.971 5.614 -0.0126 -0.0241 0.0187
H24 -3.234 -0.221 6.380 0.0283 -0.0188 -0.0217

**N=C=NCc1ccc(N)cc1**

Energy above the relaxed shape: 0.0099 hartree

atom x y z Fx Fy Fz
N1 2.582 -5.756 -1.641 0.0212 0.0313 0.0049
C2 3.872 -3.770 -1.367 -0.0383 -0.0566 -0.0061
N3 5.284 -2.104 -0.814 0.0211 0.0246 0.0086
C4 4.596 0.346 0.272 -0.0127 0.0051 -0.0207
C5 1.787 0.780 0.380 -0.0033 0.0078 -0.0162
C6 0.481 2.034 -1.530 0.0097 0.0227 -0.0232
C7 -2.132 2.418 -1.458 0.0099 -0.0147 0.0079
C8 -3.502 1.355 0.539 -0.0159 0.0167 -0.0154
N9 -6.132 1.757 0.669 0.0308 0.0004 0.0212
C10 -2.214 0.075 2.432 -0.0532 -0.0031 0.0133
C11 0.304 -0.167 2.290 0.0474 -0.0280 0.0345
H12 1.867 -5.922 -3.395 -0.0035 -0.0023 -0.0054
H13 5.417 0.460 2.113 0.0069 0.0008 0.0115
H14 5.436 1.787 -0.950 0.0014 -0.0019 0.0052
H15 1.541 2.915 -3.132 -0.0086 -0.0108 0.0151
H16 -3.100 3.400 -2.960 0.0007 0.0021 -0.0006
H17 -6.970 0.465 1.727 -0.0119 -0.0097 0.0082
H18 -6.987 2.020 -0.949 -0.0105 0.0029 -0.0234
H19 -3.352 -0.742 4.005 0.0145 0.0066 -0.0129
H20 1.274 -1.239 3.793 -0.0058 0.0061 -0.0065

**CN(C)C[C@@H](C=O)[Si](C)(C)C**

Energy above the relaxed shape: 0.0155 hartree

atom x y z Fx Fy Fz
C1 -2.087 -4.390 -0.648 -0.0130 -0.0126 0.0337
N2 -2.552 -1.780 -1.229 -0.0088 0.0051 -0.0125
C3 -4.869 -1.566 -2.682 -0.0239 0.0159 0.0280
C4 -0.548 -0.723 -2.734 0.0316 -0.0303 -0.0095
C5 1.927 -0.419 -1.249 0.0007 0.0157 -0.0077
C6 3.898 0.971 -2.793 0.0229 -0.0432 0.0494
O7 3.466 2.295 -4.525 -0.0114 0.0339 -0.0417
Si8 1.303 1.454 1.754 0.0153 0.0049 0.0113
C9 -0.919 4.102 1.035 0.0333 0.0003 -0.0039
C10 4.448 2.866 2.901 0.0021 -0.0312 -0.0075
C11 0.132 -0.673 4.319 -0.0027 0.0427 0.0147
H12 -1.895 -5.631 -2.271 0.0005 -0.0013 -0.0104
H13 -3.716 -5.134 0.532 0.0196 0.0082 -0.0130
H14 -0.366 -4.549 0.493 -0.0048 -0.0017 -0.0020
H15 -4.896 -2.619 -4.406 0.0059 -0.0086 -0.0175
H16 -6.456 -2.302 -1.527 0.0077 0.0050 -0.0052
H17 -5.268 0.449 -3.079 0.0028 -0.0113 0.0006
H18 -0.162 -1.930 -4.465 -0.0040 0.0085 0.0125
H19 -1.049 1.077 -3.440 -0.0093 0.0201 -0.0055
H20 2.775 -2.176 -0.651 0.0022 -0.0087 0.0004
H21 5.946 0.625 -2.158 -0.0190 0.0039 -0.0040
H22 -0.197 5.152 -0.609 -0.0032 -0.0010 0.0056
H23 -0.975 5.333 2.658 -0.0034 0.0065 0.0041
H24 -2.712 3.368 0.618 -0.0275 -0.0072 -0.0050
H25 5.922 1.351 3.153 -0.0151 0.0115 0.0002
H26 4.229 3.823 4.686 -0.0012 0.0043 0.0063
H27 5.250 4.140 1.533 0.0012 0.0093 -0.0054
H28 1.283 -2.216 4.734 0.0250 -0.0263 0.0039
H29 -0.012 0.429 6.108 0.0025 -0.0041 -0.0107
H30 -1.694 -1.375 3.981 -0.0260 -0.0084 -0.0089

**NC1CC1**

Energy above the relaxed shape: 0.0073 hartree

atom x y z Fx Fy Fz
N1 1.577 -1.930 1.522 -0.0139 -0.0110 -0.0380
C2 0.970 0.202 -0.086 0.0088 -0.0111 -0.0182
C3 -1.329 1.671 0.481 -0.0324 -0.0153 0.0512
C4 -1.382 -0.127 -1.693 0.0122 0.0205 -0.0172
H5 2.599 -3.269 0.525 -0.0081 0.0156 0.0131
H6 2.528 -1.317 2.975 0.0215 0.0048 0.0272
H7 2.528 1.206 -1.013 -0.0050 -0.0027 0.0051
H8 -1.420 3.669 0.190 0.0031 0.0059 -0.0050
H9 -2.388 1.054 2.287 0.0189 0.0101 -0.0334
H10 -2.367 -1.864 -1.552 -0.0070 -0.0110 0.0051
H11 -1.393 0.726 -3.585 0.0020 -0.0057 0.0102

**CC(C)C[C@@H](C)OC(=O)C[S@](C)=O**

Energy above the relaxed shape: 0.3476 hartree

atom x y z Fx Fy Fz
C1 3.371 -2.210 -2.152 -0.2066 -0.1111 0.1715
C2 0.640 -1.473 -3.383 0.1266 -0.2207 0.0075
C3 0.889 -2.915 -6.036 -0.1195 0.0467 0.0400
C4 0.622 0.907 -3.807 0.0006 0.2865 0.0212
C5 0.433 2.743 -1.319 0.0502 -0.0210 0.0399
C6 -0.014 5.699 -1.636 0.2358 -0.0397 0.1130
O7 -1.719 1.509 0.162 0.0232 0.0302 -0.0859
C8 -1.177 1.560 2.408 -0.1031 -0.0391 0.1585
O9 0.251 2.351 3.948 0.0433 0.0190 -0.0227
C10 -3.997 0.230 4.129 0.0889 -0.0125 -0.0341
S11 -3.214 -3.081 4.518 -0.0420 0.0466 0.1212
C12 -0.832 -2.489 6.971 0.0332 0.0310 0.0479
O13 -1.636 -3.907 2.597 0.0632 -0.0380 -0.1132
H14 4.908 -1.776 -2.722 0.1899 0.0696 -0.0978
H15 3.539 -1.638 0.114 -0.0116 -0.0076 -0.0553
H16 3.518 -4.466 -1.797 -0.0090 0.0491 -0.0150
H17 -0.615 -2.208 -2.063 -0.0320 -0.0136 0.0133
H18 0.856 -4.872 -5.678 0.0106 -0.0219 -0.0061
H19 2.427 -1.963 -6.816 0.0215 0.0010 -0.0288
H20 -1.250 -2.304 -6.838 0.0628 -0.0199 0.0004
H21 2.231 2.037 -4.594 -0.0047 -0.0277 -0.0118
H22 -1.014 1.607 -4.700 -0.0243 0.0053 -0.0261
H23 2.245 2.426 0.279 -0.0481 0.0097 -0.0580
H24 2.057 6.480 -2.519 -0.0735 -0.0148 0.0140
H25 -0.218 6.622 0.391 0.0165 -0.0224 -0.0351
H26 -1.628 5.867 -2.174 -0.1836 0.0367 -0.0998
H27 -4.364 1.236 5.790 0.0012 0.0121 0.0263
H28 -5.394 0.393 2.838 -0.0510 0.0017 -0.0400
H29 0.856 -1.080 6.377 -0.0471 -0.0324 0.0036
H30 0.159 -4.254 7.590 -0.0154 0.0077 -0.0147
H31 -1.584 -1.675 8.865 0.0042 -0.0106 -0.0337